# Tautomeric equilibria (calculated, gas phase, 298.15 K, ±2 kJ/mol)

| tautomer A | tautomer B | ΔH (A to B) (kJ/mol) | ΔG (A to B) (kJ/mol) |
| --- | --- | --- | --- |
| C#CC(S)=CSC | C#CC(=S)CSC | 7 | 9 |
| C#CC=CCC(=O)C=C(O)O | C#CCC=CC(=O)CC(=O)O | -15 | -19 |
| C#CCC=CC(=O)C=C(O)O | C#CCC=CC(=O)CC(=O)O | -23 | -26 |
| C#CC=CCC(=O)CC(=O)O | C#CCC=CC(=O)CC(=O)O | 3 | 2 |
| C#CCC=CC(O)=CC(=O)O | C#CCC=CC(=O)CC(=O)O | 12 | 8 |
| C=C(O)OC1CCN(S)C1 | CC(=O)OC1CCN(S)C1 | -109 | -112 |